# Electron affinities of radicals, computed (isolated molecules, 298.15 K, from a machine-learned potential, ±2 kJ/mol)

radical	anion	electron affinity (kJ/mol)
C=CN(C)[CH]C(=O)OC	C=CN(C)[CH-]C(=O)OC	130
CP(C)N[CH]C(=O)O	CP(C)N[CH-]C(=O)O	133
NCOC(=O)[CH]C1CC1	NCOC(=O)[CH-]C1CC1	146
[CH2]C(=O)c1cccnn1	[CH2-]C(=O)c1cccnn1	216
CP(C)[N]CC(=O)O	CP(C)[N-]CC(=O)O	223
C#CCC([O])C=C	C#CCC([O-])C=C	232
[O]CCn1nnnc1F	[O-]CCn1nnnc1F	269
[C]#CCC(O)C=C	[C-]#CCC(O)C=C	320